One bond to hydrogen stretched or pressed, calculated positions (Å) and forces (eV/Å, ±0.009). Atoms in the order of the SMILES, hydrogens last

molecule	bond	relaxed length (Å)	length (Å)	force on H, away from its neighbour (eV/Å)	energy above the relaxed shape (eV)
C=C[C@H](O)/C=C/C(=O)F	C6–H16	1.077	1.186	-2.871	0.171

C=C[C@H](O)/C=C/C(=O)F:

C1: at (-2.304, 0.940, 1.357); force (-0.003, 0.005, -0.023)
C2: at (-1.252, 0.156, 1.132); force (-0.006, 0.002, -0.016)
C3: at (-0.799, -0.240, -0.246); force (-0.029, -0.032, 0.021)
O4: at (-0.793, -1.650, -0.396); force (-0.027, 0.014, -0.002)
C5: at (0.582, 0.269, -0.505); force (0.043, -0.126, -0.009)
C6: at (1.634, -0.521, -0.732); force (-0.241, -2.615, -0.064)
C7: at (2.981, 0.006, -0.971); force (0.033, -0.109, 0.004)
O8: at (3.966, -0.617, -1.188); force (0.000, 0.017, -0.002)
F9: at (3.034, 1.358, -0.921); force (-0.024, -0.006, -0.003)
H10: at (-2.605, 1.207, 2.359); force (-0.003, -0.002, 0.012)
H11: at (-2.887, 1.342, 0.538); force (0.008, -0.006, 0.010)
H12: at (-0.668, -0.248, 1.951); force (0.005, 0.000, 0.001)
H13: at (-1.471, 0.222, -0.979); force (0.000, 0.001, -0.002)
H14: at (-1.662, -1.973, -0.153); force (-0.011, 0.003, 0.010)
H15: at (0.702, 1.344, -0.486); force (0.009, -0.005, 0.001)
H16: at (1.533, -1.702, -0.760); force (0.248, 2.860, 0.064)